Molecules relaxed and distorted, computed positions (Å). Atoms in the order of the SMILES, hydrogens last

## OCC(=S)Cc1ccc(F)cc1

7649 meV higher:
atom x y z
O1 0.253 2.519 2.748
C2 -0.396 2.195 1.241
C3 -1.194 0.863 1.522
S4 -1.388 0.077 2.995
C5 -1.489 0.305 0.165
C6 -0.590 -0.435 -0.528
C7 -0.175 -1.581 0.037
C8 0.812 -2.406 -0.664
C9 1.683 -1.777 -1.911
F10 2.701 -2.578 -2.095
C11 1.417 -0.641 -2.087
C12 0.253 0.103 -1.582
H13 -0.118 1.737 3.345
H14 -0.847 3.244 0.887
H15 0.636 1.846 0.574
H16 -2.282 -0.244 0.006
H17 -1.644 1.261 -0.506
H18 -0.774 -2.082 0.963
H19 1.091 -3.402 -0.302
H20 2.120 -0.196 -3.054
H21 0.118 1.038 -1.776

Relaxed:
atom x y z
O1 0.224 2.529 2.691
C2 -0.272 2.143 1.447
C3 -1.120 0.903 1.446
S4 -1.522 0.137 2.818
C5 -1.529 0.420 0.078
C6 -0.416 -0.393 -0.547
C7 -0.162 -1.688 -0.096
C8 0.867 -2.444 -0.642
C9 1.640 -1.881 -1.643
F10 2.635 -2.605 -2.178
C11 1.419 -0.600 -2.113
C12 0.383 0.140 -1.555
H13 -0.173 1.937 3.345
H14 -0.892 2.942 1.016
H15 0.556 1.975 0.750
H16 -2.430 -0.181 0.169
H17 -1.747 1.281 -0.557
H18 -0.772 -2.107 0.693
H19 1.074 -3.449 -0.307
H20 2.045 -0.201 -2.898
H21 0.193 1.142 -1.916

## C=C[C@@H](O/C=C\[Si](C)(C)C)C1CC1

Relaxed:
atom x y z
C1 1.882 -0.068 -2.518
C2 2.682 -0.409 -1.511
C3 2.302 -0.361 -0.059
O4 0.988 0.146 0.125
C5 0.864 1.501 0.091
C6 -0.340 2.082 0.111
Si7 -1.946 1.139 0.143
C8 -2.100 0.078 -1.387
C9 -2.034 0.047 1.657
C10 -3.336 2.387 0.188
C11 2.364 -1.735 0.565
C12 1.637 -2.022 1.843
C13 1.158 -2.624 0.547
H14 0.877 0.290 -2.342
H15 2.219 -0.142 -3.541
H16 3.688 -0.765 -1.709
H17 3.004 0.294 0.473
H18 1.804 2.044 0.057
H19 -0.325 3.166 0.108
H20 -2.071 0.686 -2.293
H21 -1.284 -0.644 -1.440
H22 -3.040 -0.475 -1.384
H23 -1.943 0.634 2.572
H24 -1.229 -0.689 1.648
H25 -2.983 -0.491 1.694
H26 -3.251 3.036 1.062
H27 -4.306 1.890 0.237
H28 -3.328 3.020 -0.700
H29 3.322 -2.218 0.429
H30 2.116 -2.671 2.561
H31 1.044 -1.224 2.260
H32 0.253 -2.217 0.124
H33 1.312 -3.680 0.389

620 meV higher:
atom x y z
C1 1.867 -0.066 -2.540
C2 2.676 -0.381 -1.511
C3 2.276 -0.376 -0.056
O4 1.001 0.132 0.155
C5 0.858 1.521 0.128
C6 -0.341 2.098 0.107
Si7 -1.945 1.171 0.143
C8 -2.125 0.025 -1.389
C9 -2.007 0.053 1.642
C10 -3.323 2.404 0.189
C11 2.366 -1.763 0.564
C12 1.671 -2.006 1.861
C13 1.137 -2.663 0.524
H14 0.894 0.286 -2.341
H15 2.241 -0.141 -3.560
H16 3.725 -0.783 -1.728
H17 3.001 0.283 0.462
H18 1.820 2.073 0.095
H19 -0.344 3.162 0.113
H20 -2.110 0.661 -2.294
H21 -1.296 -0.604 -1.483
H22 -3.042 -0.456 -1.362
H23 -1.957 0.633 2.565
H24 -1.229 -0.677 1.651
H25 -2.965 -0.502 1.718
H26 -3.217 3.065 1.062
H27 -4.296 1.881 0.245
H28 -3.341 3.023 -0.695
H29 3.285 -2.177 0.450
H30 2.095 -2.648 2.575
H31 1.038 -1.269 2.266
H32 0.252 -2.204 0.121
H33 1.323 -3.665 0.414

## CN(C)[C@@H](F)C[N+](=O)[O-]

1275 meV higher:
atom x y z
C1 1.495 0.505 0.221
N2 0.370 0.001 -0.615
C3 0.720 -0.543 -1.867
C4 -0.470 -0.747 0.121
F5 -0.008 -1.964 0.639
C6 -1.138 0.001 1.295
N7 -1.758 1.197 0.931
O8 -1.147 2.275 1.315
O9 -2.729 1.207 0.164
H10 1.258 1.068 0.982
H11 2.176 1.136 -0.453
H12 2.175 -0.358 0.487
H13 -0.165 -0.859 -2.464
H14 1.288 0.123 -2.405
H15 1.399 -1.504 -1.684
H16 -1.347 -1.038 -0.512
H17 -0.434 0.261 2.118
H18 -1.975 -0.622 1.757

Relaxed:
atom x y z
C1 1.570 0.463 0.165
N2 0.400 0.016 -0.580
C3 0.768 -0.586 -1.854
C4 -0.537 -0.744 0.133
F5 0.001 -1.940 0.668
C6 -1.120 -0.030 1.341
N7 -1.736 1.250 0.898
O8 -1.238 2.289 1.298
O9 -2.700 1.163 0.153
H10 1.273 1.042 1.035
H11 2.151 1.118 -0.480
H12 2.205 -0.370 0.481
H13 -0.132 -0.870 -2.395
H14 1.311 0.147 -2.447
H15 1.399 -1.472 -1.728
H16 -1.332 -1.047 -0.544
H17 -0.369 0.205 2.083
H18 -1.913 -0.633 1.771

## CC#CCC(=O)OC(=O)CSC

Relaxed:
atom x y z
C1 2.954 -0.370 -0.137
C2 1.917 0.648 -0.016
C3 1.051 1.482 0.068
C4 -0.016 2.473 0.165
C5 -1.314 1.915 0.709
O6 -2.010 2.476 1.494
O7 -1.667 0.623 0.323
C8 -1.555 0.235 -0.986
O9 -1.336 0.990 -1.888
C10 -1.805 -1.240 -1.112
S11 -0.339 -2.235 -0.750
C12 -0.248 -2.076 1.042
H13 3.734 -0.042 -0.821
H14 3.412 -0.575 0.830
H15 2.524 -1.291 -0.525
H16 -0.230 2.885 -0.820
H17 0.258 3.290 0.828
H18 -2.061 -1.450 -2.146
H19 -2.621 -1.542 -0.457
H20 0.503 -2.791 1.369
H21 -1.203 -2.332 1.496
H22 0.052 -1.073 1.336

5252 meV higher:
atom x y z
C1 3.013 -0.322 -0.151
C2 1.927 0.626 -0.073
C3 0.876 1.551 0.101
C4 0.032 2.425 0.228
C5 -1.360 1.843 0.828
O6 -1.986 2.438 1.560
O7 -1.599 0.647 0.391
C8 -1.658 0.269 -0.923
O9 -1.427 1.068 -1.867
C10 -1.879 -1.308 -1.027
S11 -0.285 -2.125 -0.727
C12 -0.289 -2.063 0.971
H13 3.774 -0.194 -0.839
H14 3.429 -0.443 0.921
H15 2.495 -1.241 -0.557
H16 -0.242 2.935 -0.863
H17 0.266 3.222 0.815
H18 -2.026 -1.483 -2.118
H19 -2.746 -1.603 -0.379
H20 0.491 -2.887 1.344
H21 -1.060 -2.414 1.528
H22 0.183 -0.973 1.307

## C=CC/C=C/N[C@@H](Cl)C=C

Relaxed:
atom x y z
C1 -3.499 -0.591 0.639
C2 -3.522 0.546 -0.053
C3 -2.311 1.348 -0.448
C4 -1.036 0.903 0.192
C5 -0.028 0.360 -0.493
N6 1.147 -0.148 0.070
C7 2.333 -0.073 -0.673
Cl8 2.949 1.677 -0.867
C9 3.464 -0.855 -0.087
C10 3.323 -1.753 0.885
H11 -2.567 -1.026 0.974
H12 -4.412 -1.115 0.881
H13 -4.476 0.947 -0.378
H14 -2.205 1.316 -1.536
H15 -2.501 2.397 -0.201
H16 -0.952 1.010 1.269
H17 -0.087 0.243 -1.569
H18 1.272 0.089 1.044
H19 2.138 -0.358 -1.703
H20 4.435 -0.648 -0.516
H21 4.181 -2.287 1.264
H22 2.356 -1.983 1.308

356 meV higher:
atom x y z
C1 -3.408 -0.539 0.615
C2 -3.522 0.546 -0.053
C3 -2.311 1.348 -0.448
C4 -1.036 0.903 0.192
C5 -0.028 0.360 -0.493
N6 1.147 -0.148 0.070
C7 2.333 -0.073 -0.673
Cl8 2.949 1.677 -0.867
C9 3.464 -0.855 -0.087
C10 3.323 -1.753 0.885
H11 -2.567 -1.026 0.974
H12 -4.412 -1.115 0.881
H13 -4.476 0.947 -0.378
H14 -2.205 1.316 -1.536
H15 -2.501 2.397 -0.201
H16 -0.952 1.010 1.269
H17 -0.087 0.243 -1.569
H18 1.272 0.089 1.044
H19 2.138 -0.358 -1.703
H20 4.435 -0.648 -0.516
H21 4.181 -2.287 1.264
H22 2.356 -1.983 1.308

## CP(C)[C@@H]1C[C@H]1[Si](C)(C)C

Relaxed:
atom x y z
C1 -0.601 3.653 1.065
P2 -0.288 2.628 -0.428
C3 -2.017 2.135 -0.806
C4 0.282 1.099 0.357
C5 1.756 0.811 0.402
C6 0.881 0.031 -0.547
Si7 0.455 -1.756 -0.273
C8 0.528 -2.144 1.555
C9 -1.275 -2.058 -0.911
C10 1.668 -2.836 -1.197
H11 0.347 3.921 1.528
H12 -1.108 4.572 0.776
H13 -1.217 3.125 1.795
H14 -2.575 3.000 -1.162
H15 -2.013 1.384 -1.596
H16 -2.523 1.724 0.070
H17 -0.302 0.744 1.203
H18 2.420 1.550 -0.024
H19 2.136 0.307 1.280
H20 0.972 0.345 -1.584
H21 -0.147 -1.510 2.131
H22 0.235 -3.180 1.730
H23 1.534 -2.015 1.955
H24 -1.574 -3.099 -0.782
H25 -1.998 -1.433 -0.386
H26 -1.345 -1.822 -1.974
H27 1.630 -2.633 -2.268
H28 2.689 -2.654 -0.861
H29 1.449 -3.894 -1.050

5987 meV higher:
atom x y z
C1 -0.605 3.722 1.038
P2 -0.385 2.659 -0.465
C3 -2.026 2.131 -0.749
C4 0.265 1.082 0.270
C5 1.762 0.722 0.406
C6 0.817 -0.126 -0.646
Si7 0.342 -1.738 -0.302
C8 0.487 -2.300 1.436
C9 -1.293 -1.982 -0.994
C10 1.738 -2.802 -1.207
H11 0.260 3.879 1.557
H12 -1.069 4.638 0.731
H13 -1.279 3.078 1.828
H14 -2.565 2.912 -1.081
H15 -2.018 1.356 -1.619
H16 -2.569 1.732 0.179
H17 -0.281 0.795 1.262
H18 2.402 1.596 -0.226
H19 2.118 0.253 1.214
H20 1.041 0.387 -1.638
H21 -0.090 -1.479 2.169
H22 0.219 -3.068 1.719
H23 1.461 -1.887 2.019
H24 -1.636 -3.150 -0.805
H25 -2.137 -1.435 -0.331
H26 -1.434 -1.853 -1.916
H27 1.589 -2.719 -2.398
H28 2.707 -2.656 -0.944
H29 1.449 -3.932 -1.052